# Reaction thermochemistry, calculated (gas phase, 298.15 K, ±3 kJ/mol)

| reaction | type | reaction enthalpy (kJ/mol) |
| --- | --- | --- |
| C#CC1CCCC1(C)NC(C)=O + methane, C ⇌ C#CC1CCCC1(C)NC=O + ethane, CC | exchange of groups with methane | 37 |
| C#CC1CCCC1(C)NC(C)=O + chlorine, ClCl ⇌ C#CC1CCCC1(C)NC(=O)CCl + hydrogen chloride, Cl | chlorination of a saturated carbon | -114 |